Calculated reaction enthalpies from bond strengths (isolated molecules, 298.15 K, bond dissociation enthalpies in kJ/mol, ±2 kJ/mol):

N#Cc1ccc(CN=[N+]=[N-])cc1 + C -> Cc1ccc(CN=[N+]=[N-])cc1 + C#N; broken C-C in N#Cc1ccc(CN=[N+]=[N-])cc1 557.6, C-H in C 438.0; formed C-C in Cc1ccc(CN=[N+]=[N-])cc1 433.5, C-H in C#N 528.3; ΔH 995.6 - 961.8 = 33.8 kJ/mol